Calculated geometry and vibrations (isolated molecules, Å, at the energy minimum)

**C1CC(/N=N/[C@H]2CC[C@H]3CC[C@@H]32)CCS1, C12H20N2S**

35
C1CC(/N=N/[C@H]2CC[C@H]3CC[C@@H]32)CCS1 C12H20N2S
H -1.81 -3.07 2.17
C -1.47 -0.89 2.05
H 0.84 -4.38 1.94
H 0.61 -1.75 3.47
C 0.18 -2.44 2.74
C 1.14 1.82 -2.25
H 1.68 2.56 -1.66
H -1.71 -0.11 2.77
H 0.03 -2.54 0.63
S 0.07 3.87 -3.77
H -1.93 2.58 -3.48
H 1.95 2.51 -4.13
H -2.26 -0.91 1.31
H -2.01 2.50 -0.99
C -0.11 -0.55 1.34
N 0.06 1.07 -0.22
H 1.78 -3.92 3.38
H -0.72 0.74 -2.14
C 0.55 -1.91 1.37
C -1.08 2.77 -1.50
C -0.20 1.53 -1.59
H -1.78 -2.28 3.75
C 1.96 -2.52 1.58
H 2.61 -1.87 2.15
C 1.24 -3.55 2.52
H 0.46 0.20 1.90
C -1.41 3.33 -2.88
N -0.37 -0.08 -0.01
H -2.05 4.20 -2.80
H -0.58 3.52 -0.90
H 0.47 1.57 -4.29
C 0.98 2.32 -3.68
H 1.73 0.90 -2.26
C -1.33 -2.29 2.76
H 2.49 -2.90 0.71

Vibrational wavenumbers, cm⁻¹: 15, 49, 52, 74, 89, 170, 195, 225, 234, 273, 310, 324, 373, 392, 429, 452, 476, 514, 559, 568, 640, 675, 682, 716, 774, 804, 814, 840, 854, 905, 919, 924, 931, 943, 959, 984, 1010, 1032, 1037, 1057, 1059, 1083, 1094, 1099, 1112, 1138, 1144, 1168, 1197, 1215, 1218, 1224, 1231, 1247, 1250, 1252, 1273, 1279, 1299, 1304, 1307, 1319, 1321, 1336, 1340, 1343, 1398, 1398, 1410, 1421, 1470, 1477, 1480, 1486, 1488, 1494, 1505, 1511, 1603, 3001, 3013, 3019, 3033, 3034, 3039, 3042, 3054, 3057, 3066, 3067, 3070, 3089, 3092, 3104, 3109, 3111, 3122, 3129, 3140
Zero-point energy: 8.409 eV
Entropy at 298.15 K (vibrations below 60 cm^-1 counted as 60): 500.8 J/(mol K)
Rotational constants (GHz): 1.583, 0.193, 0.176

**C=CC(F)(F)c1ccc(C(F)(F)F)c2ccccc12, C14H9F5**

28
C=CC(F)(F)c1ccc(C(F)(F)F)c2ccccc12 C14H9F5
C -1.20 -0.44 -0.35
H 4.00 0.61 -0.86
H 0.71 -2.05 -1.45
H -3.07 0.29 0.35
H 2.52 2.26 0.16
C 2.43 -0.83 -1.21
C -1.50 1.72 0.69
F 0.90 4.05 0.09
C 0.20 -0.18 -0.50
C -2.02 0.49 0.24
H -2.16 2.44 1.15
F -1.48 -1.97 -2.12
C 0.72 1.06 -0.04
C -1.81 -1.74 -0.81
F 1.28 3.17 2.02
C 1.09 -1.11 -1.09
C -1.46 -2.96 -0.01
H -1.83 -3.88 -0.45
C 2.94 0.39 -0.76
C 2.11 1.32 -0.18
C -0.17 2.00 0.56
H -0.61 -3.86 1.68
H -0.44 -2.02 1.57
F -3.17 -1.63 -0.81
H 3.08 -1.56 -1.66
F -0.62 4.07 1.60
C 0.35 3.32 1.07
C -0.80 -2.95 1.14

Vibrational wavenumbers, cm⁻¹: 48, 51, 74, 100, 104, 146, 159, 176, 196, 225, 274, 303, 327, 367, 379, 417, 434, 441, 469, 496, 512, 550, 567, 573, 612, 635, 671, 675, 690, 713, 752, 779, 805, 807, 873, 880, 911, 975, 977, 980, 983, 1005, 1008, 1030, 1059, 1094, 1128, 1154, 1175, 1178, 1186, 1202, 1215, 1231, 1295, 1306, 1323, 1353, 1375, 1406, 1433, 1457, 1474, 1501, 1563, 1643, 1650, 1670, 1699, 3157, 3183, 3191, 3205, 3220, 3234, 3234, 3240, 3252
Zero-point energy: 5.383 eV
Entropy at 298.15 K (vibrations below 60 cm^-1 counted as 60): 523.1 J/(mol K)
Rotational constants (GHz): 0.647, 0.265, 0.214